Reaction thermochemistry, computed (gas phase, 298.15 K, machine-learned potential, ±0.03 eV)

| reaction | reaction enthalpy (eV) | Gibbs energy of reaction (eV) |
| --- | --- | --- |
| CC(C)C1=CC(=O)OC1=O + hydrogen bromide, Br -> CC(C)C1(Br)CC(=O)OC1=O | -0.424 | 0.062 |
| CC(C)C1=CC(=O)OC1=O + hydrogen chloride, Cl -> CC(C)C1(Cl)CC(=O)OC1=O | -0.329 | 0.151 |
| CC(C)C1=CC(=O)OC1=O + water, O -> CC(C)C1C(=O)OC(=O)C1O | -0.170 | 0.321 |
| CC(C)C1=CC(=O)OC1=O + water, O -> CC(C)C1(O)CC(=O)OC1=O | -0.307 | 0.199 |
| CC(C)C1=CC(=O)OC1=O + chlorine, ClCl -> CC(C)(Cl)C1=CC(=O)OC1=O + hydrogen chloride, Cl | -1.301 | -1.253 |
| CC(C)C1=CC(=O)OC1=O + chlorine, ClCl -> CC(CCl)C1=CC(=O)OC1=O + hydrogen chloride, Cl | -1.210 | -1.178 |
| CC(C)C1=CC(=O)OC1=O + hydrogen bromide, Br -> CC(C)C1C(=O)OC(=O)C1Br | -0.316 | 0.164 |
| CC(C)C1=CC(=O)OC1=O + bromine, BrBr -> CC(C)C1(Br)C(=O)OC(=O)C1Br | -0.669 | -0.141 |
| CCC1=CC(=O)OC1=O + chlorine, ClCl -> CC(Cl)C1=CC(=O)OC1=O + hydrogen chloride, Cl | -1.201 | -1.163 |
| CCC1=CC(=O)OC1=O + hydrogen chloride, Cl -> CCC1(Cl)CC(=O)OC1=O | -0.328 | 0.151 |
| CCC1=CC(=O)OC1=O + hydrogen bromide, Br -> CCC1C(=O)OC(=O)C1Br | -0.307 | 0.180 |
| CCC1=CC(=O)OC1=O + hydrogen bromide, Br -> CCC1(Br)CC(=O)OC1=O | -0.426 | 0.058 |
| CCC1=CC(=O)OC1=O + methane, C -> ethane, CC + CC1=CC(=O)OC1=O | 0.125 | 0.084 |
| CCC1=CC(=O)OC1=O + hydrogen chloride, Cl -> CCC1C(=O)OC(=O)C1Cl | -0.201 | 0.272 |
| CCC1=CC(=O)OC1=O + chlorine, ClCl -> O=C1C=C(CCCl)C(=O)O1 + hydrogen chloride, Cl | -1.188 | -1.155 |
| CCC1=CC(=O)OC1=O + bromine, BrBr -> CCC1(Br)C(=O)OC(=O)C1Br | -0.645 | -0.126 |
| COC1=CC(=O)OC1=O + hydrogen chloride, Cl -> COC1(Cl)CC(=O)OC1=O | -0.271 | 0.180 |
| COC1=CC(=O)OC1=O + hydrogen bromide, Br -> COC1C(=O)OC(=O)C1Br | -0.090 | 0.361 |
| COC1=CC(=O)OC1=O + water, O -> COC1(O)CC(=O)OC1=O | -0.394 | 0.091 |
| COC1=CC(=O)OC1=O + bromine, BrBr -> COC1(Br)C(=O)OC(=O)C1Br | -0.561 | -0.078 |
| COC1=CC(=O)OC1=O + hydrogen, [H][H] -> COC1CC(=O)OC1=O | -0.895 | -0.535 |
| COC1=CC(=O)OC1=O + chlorine, ClCl -> O=C1C=C(OCCl)C(=O)O1 + hydrogen chloride, Cl | -1.189 | -1.165 |
| COC1=CC(=O)OC1=O + water, O -> COC1C(=O)OC(=O)C1O | 0.046 | 0.514 |
| COC1=CC(=O)OC1=O + hydrogen bromide, Br -> COC1(Br)CC(=O)OC1=O | -0.355 | 0.103 |
| CP(C)C1=CC(=O)OC1=O + water, O -> CP(C)C1C(=O)OC(=O)C1O | -0.261 | 0.248 |
| CP(C)C1=CC(=O)OC1=O + water, O -> CP(C)C1(O)CC(=O)OC1=O | -0.307 | 0.198 |
| CP(C)C1=CC(=O)OC1=O + chlorine, ClCl -> CP(CCl)C1=CC(=O)OC1=O + hydrogen chloride, Cl | -1.193 | -1.158 |
| CP(C)C1=CC(=O)OC1=O + bromine, BrBr -> CP(C)C1(Br)C(=O)OC(=O)C1Br | -0.714 | -0.198 |
| CP(C)C1=CC(=O)OC1=O + hydrogen, [H][H] -> CP(C)C1CC(=O)OC1=O | -1.233 | -0.843 |
| CP(C)C1=CC(=O)OC1=O + hydrogen chloride, Cl -> CP(C)C1C(=O)OC(=O)C1Cl | -0.355 | 0.122 |
| CP(C)C1=CC(=O)OC1=O + hydrogen chloride, Cl -> CP(C)C1(Cl)CC(=O)OC1=O | -0.402 | 0.083 |
| CP(C)C1=CC(=O)OC1=O + hydrogen bromide, Br -> CP(C)C1C(=O)OC(=O)C1Br | -0.420 | 0.047 |
| CS(=O)C1=CC(=O)OC1=O + water, O -> CS(=O)C1(O)CC(=O)OC1=O | -0.469 | 0.034 |
| CS(=O)C1=CC(=O)OC1=O + hydrogen bromide, Br -> CS(=O)C1(Br)CC(=O)OC1=O | -0.563 | -0.087 |
| CS(=O)C1=CC(=O)OC1=O + hydrogen bromide, Br -> CS(=O)C1C(=O)OC(=O)C1Br | -0.481 | -0.013 |
| CS(=O)C1=CC(=O)OC1=O + hydrogen chloride, Cl -> CS(=O)C1C(=O)OC(=O)C1Cl | -0.370 | 0.098 |
| CS(=O)C1=CC(=O)OC1=O + chlorine, ClCl -> O=C1C=C(S(=O)CCl)C(=O)O1 + hydrogen chloride, Cl | -1.026 | -0.997 |
| CS(=O)C1=CC(=O)OC1=O + water, O -> CS(=O)C1C(=O)OC(=O)C1O | -0.362 | 0.123 |
| CS(=O)C1=CC(=O)OC1=O + hydrogen chloride, Cl -> CS(=O)C1(Cl)CC(=O)OC1=O | -0.469 | 0.006 |
| CS(=O)C1=CC(=O)OC1=O + hydrogen, [H][H] -> CS(=O)C1CC(=O)OC1=O | -1.302 | -0.926 |
| N#CC1=CC(=O)OC1=O + bromine, BrBr -> N#CC1(Br)C(=O)OC(=O)C1Br | -0.511 | -0.016 |
| N#CC1=CC(=O)OC1=O + methane, C -> hydrogen cyanide, C#N + CC1=CC(=O)OC1=O | -0.094 | -0.121 |
| N#CC1=CC(=O)OC1=O + hydrogen bromide, Br -> N#CC1(Br)CC(=O)OC1=O | -0.310 | 0.155 |
| N#CC1=CC(=O)OC1=O + hydrogen chloride, Cl -> N#CC1(Cl)CC(=O)OC1=O | -0.181 | 0.279 |
| N#CC1=CC(=O)OC1=O + water, O -> N#CC1(O)CC(=O)OC1=O | -0.251 | 0.232 |
| N#CC1=CC(=O)OC1=O + hydrogen bromide, Br -> N#CC1C(=O)OC(=O)C1Br | -0.331 | 0.132 |
| N#CC1=CC(=O)OC1=O + water, O -> NC(=O)C1=CC(=O)OC1=O | -1.119 | -0.616 |
| N#CC1=CC(=O)OC1=O + hydrogen, [H][H] -> N#CC1CC(=O)OC1=O | -1.194 | -0.827 |
| N#CCC1=CC(=O)OC1=O + bromine, BrBr -> N#CCC1(Br)C(=O)OC(=O)C1Br | -0.679 | -0.162 |
| N#CCC1=CC(=O)OC1=O + hydrogen, [H][H] -> N#CCC1CC(=O)OC1=O | -1.161 | -0.789 |
| N#CCC1=CC(=O)OC1=O + methane, C -> hydrogen cyanide, C#N + CCC1=CC(=O)OC1=O | 0.211 | 0.196 |
| N#CCC1=CC(=O)OC1=O + chlorine, ClCl -> N#CC(Cl)C1=CC(=O)OC1=O + hydrogen chloride, Cl | -0.847 | -0.817 |
| N#CCC1=CC(=O)OC1=O + hydrogen chloride, Cl -> N#CCC1(Cl)CC(=O)OC1=O | -0.339 | 0.143 |
| N#CCC1=CC(=O)OC1=O + methane, C -> acetonitrile, CC#N + CC1=CC(=O)OC1=O | -0.130 | -0.185 |
| N#CCC1=CC(=O)OC1=O + hydrogen bromide, Br -> N#CCC1C(=O)OC(=O)C1Br | -0.365 | 0.113 |
| N#CCC1=CC(=O)OC1=O + hydrogen chloride, Cl -> N#CCC1C(=O)OC(=O)C1Cl | -0.268 | 0.207 |
| N#Cc1ccc(C2=CC(=O)OC2=O)cc1 + hydrogen chloride, Cl -> N#Cc1ccc(C2C(=O)OC(=O)C2Cl)cc1 | -0.131 | 0.335 |
| N#Cc1ccc(C2=CC(=O)OC2=O)cc1 + water, O -> N#Cc1ccc(C2(O)CC(=O)OC2=O)cc1 | -0.194 | 0.301 |
| N#Cc1ccc(C2=CC(=O)OC2=O)cc1 + hydrogen bromide, Br -> N#Cc1ccc(C2(Br)CC(=O)OC2=O)cc1 | -0.282 | 0.197 |
| N#Cc1ccc(C2=CC(=O)OC2=O)cc1 + nitric acid, O[N+](=O)[O-] -> N#Cc1ccc(C2=CC(=O)OC2=O)cc1[N+](=O)[O-] + water, O | -0.961 | -0.890 |
| N#Cc1ccc(C2=CC(=O)OC2=O)cc1 + chlorine, ClCl -> N#Cc1ccc(C2=CC(=O)OC2=O)c(Cl)c1 + hydrogen chloride, Cl | -1.130 | -1.098 |
| N#Cc1ccc(C2=CC(=O)OC2=O)cc1 + bromine, BrBr -> N#Cc1ccc(C2(Br)C(=O)OC(=O)C2Br)cc1 | -0.532 | -0.018 |
| N#Cc1ccc(C2=CC(=O)OC2=O)cc1 + nitric acid, O[N+](=O)[O-] -> N#Cc1ccc(C2=CC(=O)OC2=O)c([N+](=O)[O-])c1 + water, O | -0.984 | -0.908 |
| N#Cc1ccc(C2=CC(=O)OC2=O)cc1 + hydrogen, [H][H] -> N#Cc1ccc(C2CC(=O)OC2=O)cc1 | -1.008 | -0.642 |
| NC(=O)C1=CC(=O)OC1=O + bromine, BrBr -> NC(=O)C1(Br)C(=O)OC(=O)C1Br | -0.607 | -0.101 |
| NC(=O)C1=CC(=O)OC1=O + hydrogen bromide, Br -> NC(=O)C1(Br)CC(=O)OC1=O | -0.410 | 0.058 |
| NC(=O)C1=CC(=O)OC1=O + water, O -> NC(=O)C1(O)CC(=O)OC1=O | -0.332 | 0.161 |
| NC(=O)C1=CC(=O)OC1=O + hydrogen chloride, Cl -> NC(=O)C1(Cl)CC(=O)OC1=O | -0.289 | 0.173 |
| NC(=O)C1=CC(=O)OC1=O + methane, C -> CC1=CC(=O)OC1=O + formamide, NC=O | 0.235 | 0.107 |
| NC(=O)C1=CC(=O)OC1=O + water, O -> ammonia, N + O=C1C=C(C(=O)O)C(=O)O1 | 0.291 | 0.303 |
| NC(=O)C1=CC(=O)OC1=O + hydrogen chloride, Cl -> NC(=O)C1C(=O)OC(=O)C1Cl | -0.293 | 0.172 |
| NC(=O)C1=CC(=O)OC1=O + hydrogen bromide, Br -> NC(=O)C1C(=O)OC(=O)C1Br | -0.400 | 0.068 |
| NCC1=CC(=O)OC1=O + water, O -> NCC1(O)CC(=O)OC1=O | -0.439 | 0.083 |
| NCC1=CC(=O)OC1=O + methane, C -> CC1=CC(=O)OC1=O + methylamine, CN | 0.162 | 0.074 |
| NCC1=CC(=O)OC1=O + bromine, BrBr -> NCC1(Br)C(=O)OC(=O)C1Br | -0.747 | -0.229 |
| NCC1=CC(=O)OC1=O + water, O -> NCC1C(=O)OC(=O)C1O | -0.293 | 0.203 |
| NCC1=CC(=O)OC1=O + chlorine, ClCl -> NC(Cl)C1=CC(=O)OC1=O + hydrogen chloride, Cl | -1.368 | -1.326 |
| NCC1=CC(=O)OC1=O + hydrogen chloride, Cl -> NCC1(Cl)CC(=O)OC1=O | -0.465 | 0.020 |
| NCC1=CC(=O)OC1=O + hydrogen, [H][H] -> NCC1CC(=O)OC1=O | -1.197 | -0.809 |
| NCC1=CC(=O)OC1=O + hydrogen chloride, Cl -> NCC1C(=O)OC(=O)C1Cl | -0.355 | 0.125 |
| Nc1ccc(C2=CC(=O)OC2=O)cc1 + water, O -> Nc1ccc(C2(O)CC(=O)OC2=O)cc1 | -0.115 | 0.379 |
| Nc1ccc(C2=CC(=O)OC2=O)cc1 + water, O -> Nc1ccc(C2C(=O)OC(=O)C2O)cc1 | 0.001 | 0.478 |
| Nc1ccc(C2=CC(=O)OC2=O)cc1 + nitric acid, O[N+](=O)[O-] -> Nc1ccc(C2=CC(=O)OC2=O)c([N+](=O)[O-])c1 + water, O | -1.077 | -1.001 |
| Nc1ccc(C2=CC(=O)OC2=O)cc1 + hydrogen chloride, Cl -> Nc1ccc(C2(Cl)CC(=O)OC2=O)cc1 | -0.112 | 0.361 |
| Nc1ccc(C2=CC(=O)OC2=O)cc1 + bromine, BrBr -> Nc1ccc(C2(Br)C(=O)OC(=O)C2Br)cc1 | -0.491 | 0.020 |
| Nc1ccc(C2=CC(=O)OC2=O)cc1 + chlorine, ClCl -> Nc1ccc(C2=CC(=O)OC2=O)c(Cl)c1 + hydrogen chloride, Cl | -1.172 | -1.138 |
| Nc1ccc(C2=CC(=O)OC2=O)cc1 + nitric acid, O[N+](=O)[O-] -> Nc1ccc(C2=CC(=O)OC2=O)cc1[N+](=O)[O-] + water, O | -1.333 | -1.271 |
| Nc1ccc(C2=CC(=O)OC2=O)cc1 + hydrogen, [H][H] -> Nc1ccc(C2CC(=O)OC2=O)cc1 | -0.906 | -0.533 |
| O=C(O)CC1=CC(=O)OC1=O + hydrogen, [H][H] -> O=C(O)CC1CC(=O)OC1=O | -1.195 | -0.797 |
| O=C(O)CC1=CC(=O)OC1=O + bromine, BrBr -> O=C(O)CC1(Br)C(=O)OC(=O)C1Br | -0.729 | -0.202 |
| O=C(O)CC1=CC(=O)OC1=O + hydrogen bromide, Br -> O=C(O)CC1C(=O)OC(=O)C1Br | -0.434 | 0.059 |
| O=C(O)CC1=CC(=O)OC1=O + water, O -> O=C(O)CC1(O)CC(=O)OC1=O | -0.364 | 0.163 |
| O=C(O)CC1=CC(=O)OC1=O + hydrogen chloride, Cl -> O=C(O)CC1(Cl)CC(=O)OC1=O | -0.397 | 0.095 |
| O=C(O)CC1=CC(=O)OC1=O -> CC1=CC(=O)OC1=O + carbon dioxide, O=C=O | -0.399 | -0.868 |
| O=C(O)CC1=CC(=O)OC1=O + methylamine, CN -> CNC(=O)CC1=CC(=O)OC1=O + water, O | -0.364 | -0.327 |
| O=C(O)CC1=CC(=O)OC1=O + methanol, CO -> COC(=O)CC1=CC(=O)OC1=O + water, O | -0.234 | -0.177 |